**Geometry and vibrations of CC(C)C[C@@H](CF)CC=O, C8H15FO (computed, gas phase, Å, at the energy minimum)**

Frequencies (harmonic, cm-1): 53, 78, 92, 108, 133, 157, 199, 229, 236, 254, 312, 355, 398, 420, 448, 537, 693, 715, 830, 845, 891, 934, 956, 978, 987, 1008, 1054, 1056, 1111, 1146, 1167, 1190, 1205, 1237, 1263, 1293, 1299, 1335, 1352, 1375, 1405, 1408, 1412, 1424, 1425, 1427, 1452, 1486, 1496, 1502, 1511, 1520, 1522, 1782, 2925, 2997, 3017, 3020, 3025, 3030, 3041, 3044, 3055, 3074, 3097, 3102, 3108, 3111, 3135
Zero-point energy: 137.9 kcal/mol
Entropy at 298.15 K (vibrations below 60 cm^-1 counted as 60): 450.4 J/(mol K)
Rotational constants (GHz): 1.562, 0.853, 0.656

25
C8H15FO
H -0.2279 1.7097 0.1198
C 0.6981 0.0455 -1.8498
C -0.6161 -0.0209 -1.0770
C -1.7220 0.6454 -1.8675
H 1.2555 0.9582 -1.6154
C 1.6231 -1.1237 -1.6600
C 0.5751 0.9782 2.4974
H 2.6249 -0.9991 -2.1097
C 0.4166 0.0387 1.3075
H -0.1420 -2.0340 0.9468
H 1.2336 0.5489 3.2520
H 0.5866 -1.7432 2.5209
H -0.8851 -1.0706 -0.9471
H 0.9880 1.9402 2.1926
C -0.0825 -1.3247 1.7691
O 1.3358 -2.1526 -1.0982
H -2.6772 0.5578 -1.3513
F -1.8650 0.0430 -3.1123
H -0.3936 1.1628 2.9663
H -1.5284 0.7054 0.7326
H -1.0720 -1.2267 2.2213
C -0.5287 0.6691 0.2855
H 0.5065 0.0834 -2.9277
H 1.4004 -0.0917 0.8461
H -1.5037 1.7010 -2.0420